Heats of reaction, calculated (isolated molecules, 298.15 K, ±3 kJ/mol)

| reaction | type | reaction enthalpy (kJ/mol) |
| --- | --- | --- |
| CC(=O)c1cccc(S)c1 + CO = COC(C)(O)c1cccc(S)c1 | addition of methanol to the carbonyl group | -31 |
| CC(=O)c1cccc(S)c1 + ClCl = O=C(CCl)c1cccc(S)c1 + Cl | chlorination of a saturated carbon | -100 |
| CC(=O)c1cccc(S)c1 + O[N+](=O)[O-] = CC(=O)c1ccc([N+](=O)[O-])c(S)c1 + O | nitration of the aromatic ring with nitric acid | -109 |
| CC(=O)c1cccc(S)c1 + C#N = CC(O)(C#N)c1cccc(S)c1 | addition of hydrogen cyanide to the carbonyl group | -33 |
| COC(=O)c1cccnc1Br + ClCl = O=C(OCCl)c1cccnc1Br + Cl | chlorination of a saturated carbon | -116 |
| COC(=O)c1cccnc1Br + ClCl = COC(=O)c1cc(Cl)cnc1Br + Cl | chlorination of the aromatic ring | -114 |
| COC(=O)c1cccnc1Br + O = CO + O=C(O)c1cccnc1Br | hydrolysis of the C(=O)-O bond | 23 |
| COC(=O)c1cccnc1Br + Cl = COC(=O)c1cccnc1Cl + Br | exchange of bromine for chlorine | 1 |
| NC1CC1C=CBr + C = C=CBr + CC1CC1N | exchange of groups with methane | 29 |
| NC1CC1C=CBr + Cl = NC1CC1C(Cl)CBr | addition of hydrogen chloride to the C=C bond | -68 |
| NC1CC1C=CBr + Br = NC1CC1C(Br)CBr | addition of hydrogen bromide to the C=C bond | -79 |
| NC1CC1C=CBr + [H][H] = CC(N)CC=CBr | opening of the three-membered ring with hydrogen | -151 |
| COC(=O)C1CCCC(OC(C)=O)C1 + O = CC(=O)O + COC(=O)C1CCCC(O)C1 | hydrolysis of the C(=O)-O bond | 17 |
| COC(=O)C1CCCC(OC(C)=O)C1 + ClCl = COC(=O)C1CC(Cl)CC(OC(C)=O)C1 + Cl | chlorination of a saturated carbon | -129 |
| COC(=O)C1CCCC(OC(C)=O)C1 + ClCl = COC(=O)C1CCCC(Cl)(OC(C)=O)C1 + Cl | chlorination of a saturated carbon | -123 |
| COC(=O)C1CCCC(OC(C)=O)C1 + O = CC(=O)OC1CCCC(C(=O)O)C1 + CO | hydrolysis of the C(=O)-O bond | 21 |